Relaxed molecules, computed positions (Å). Atoms in no particular order

| atom | x (Å) | y (Å) | z (Å) |
| --- | --- | --- | --- |
| H1 | 0.782 | 2.396 | 1.868 |
| C2 | 0.031 | -1.078 | -1.002 |
| H3 | 1.086 | 3.911 | -0.137 |
| H4 | 1.174 | -2.821 | -0.563 |
| C5 | 0.500 | 2.117 | 0.859 |
| C6 | -1.714 | -3.760 | 0.430 |
| C7 | 0.401 | -2.213 | -0.087 |
| H8 | -2.560 | -4.365 | 0.632 |
| C9 | 0.218 | 3.253 | -0.070 |
| C10 | 0.064 | 0.229 | -0.701 |
| H11 | 0.677 | 0.119 | 1.383 |
| H12 | 0.822 | -1.849 | 0.847 |
| C13 | 0.439 | 0.804 | 0.580 |
| C14 | -0.750 | -3.072 | 0.204 |
| H15 | -0.299 | -1.371 | -1.991 |
| H16 | -0.232 | 0.917 | -1.482 |
| H17 | -0.607 | 3.858 | 0.306 |
| H18 | -0.033 | 2.926 | -1.074 |

SMILES: C#CC/C=C\C=C/C

---

| atom | x (Å) | y (Å) | z (Å) |
| --- | --- | --- | --- |
| H1 | -0.811 | -3.848 | 0.424 |
| C2 | 1.055 | -2.115 | -0.519 |
| O3 | -0.202 | 4.229 | -1.542 |
| H4 | -1.399 | -2.882 | 1.782 |
| H5 | 0.868 | 1.279 | -1.871 |
| H6 | -1.510 | 4.259 | -0.211 |
| H7 | -2.139 | -1.009 | 0.216 |
| O8 | -1.567 | 3.548 | 0.454 |
| H9 | -1.635 | -2.058 | -1.112 |
| H10 | 1.405 | -1.229 | -1.048 |
| C11 | -0.566 | 2.705 | 0.151 |
| C12 | -0.119 | -1.797 | 0.403 |
| C13 | 0.297 | -0.763 | 1.472 |
| H14 | 0.757 | -2.861 | -1.257 |
| H15 | -0.520 | -0.654 | 2.189 |
| C16 | 0.659 | 0.591 | 0.900 |
| H17 | -1.159 | 1.486 | 1.693 |
| C18 | -1.298 | -1.284 | -0.423 |
| C19 | -0.404 | 1.612 | 0.926 |
| H20 | 0.275 | -3.446 | 1.756 |
| H21 | -1.026 | -0.407 | -1.013 |
| H22 | 1.289 | 2.736 | -2.819 |
| C23 | 0.155 | 3.148 | -1.104 |
| O24 | 1.781 | 0.804 | 0.474 |
| H25 | 1.897 | -2.512 | 0.048 |
| C26 | 1.171 | 2.323 | -1.822 |
| H27 | 1.174 | -1.140 | 1.998 |
| H28 | 2.113 | 2.347 | -1.283 |
| C29 | -0.539 | -3.068 | 1.136 |

SMILES: CC(=O)/C(O)=C\C(=O)CC(C)(C)C

---

| atom | x (Å) | y (Å) | z (Å) |
| --- | --- | --- | --- |
| C1 | -1.421 | -2.638 | -0.482 |
| C2 | 0.464 | -0.727 | 1.424 |
| H3 | 1.265 | -0.564 | 2.143 |
| H4 | 1.211 | 3.251 | -2.020 |
| H5 | 0.013 | 1.395 | 1.459 |
| H6 | 1.442 | 0.280 | -3.014 |
| H7 | -2.826 | -0.496 | 1.742 |
| H8 | -0.427 | 2.960 | -1.422 |
| H9 | 3.149 | 0.024 | 0.072 |
| H10 | -0.244 | 0.092 | -2.533 |
| C11 | -0.809 | -1.277 | 2.097 |
| H12 | 3.057 | 1.680 | 0.675 |
| Si13 | 1.085 | 1.142 | -0.736 |
| H14 | -0.761 | -2.354 | 2.252 |
| H15 | 3.533 | 1.372 | -0.993 |
| C16 | 0.786 | 0.010 | -2.185 |
| C17 | -1.965 | -0.863 | 1.183 |
| H18 | -3.043 | -2.705 | 0.812 |
| N19 | -0.551 | -3.167 | -1.030 |
| C20 | 2.869 | 1.044 | -0.192 |
| H21 | -0.934 | -0.809 | 3.074 |
| H22 | 0.827 | -1.443 | 0.686 |
| C23 | -1.420 | 0.322 | 0.372 |
| H24 | 0.819 | 3.575 | -0.331 |
| H25 | -3.173 | -1.508 | -0.481 |
| O26 | -2.084 | 0.925 | -0.440 |
| C27 | -2.493 | -1.955 | 0.244 |
| H28 | 0.972 | -1.036 | -1.938 |
| C29 | 0.630 | 2.898 | -1.166 |
| C30 | 0.026 | 0.572 | 0.730 |

SMILES: C[Si](C)(C)[C@@H]1CC[C@H](CC#N)C1=O